## Geometry and vibrations, computed (isolated molecules, Å, at the energy minimum)

### C[C@]12CC[C@@H](NC(=O)c3cnncc3CN)[C@H]1CCNC2, C15H23N5O

44
C15H23N5O
H 3.273 0.861 2.175
C 0.557 -1.906 -0.729
H 0.213 -2.848 -2.691
H -2.153 -2.693 -1.435
H 1.093 -1.333 -2.756
C -1.023 -0.113 -1.216
H -2.027 0.256 -0.996
H -2.172 0.022 -3.860
H 3.408 -0.741 1.927
O -2.010 0.316 1.841
H 1.029 -0.117 1.121
C 1.449 1.814 4.628
C -0.098 1.079 -1.460
N -0.264 0.800 -3.925
C -0.790 0.346 1.921
C 0.282 -1.855 -2.246
C -0.129 1.158 3.003
H 2.372 1.670 5.177
C -1.146 -0.343 -3.751
H 2.653 -0.397 4.200
H -3.164 -1.511 -2.266
N 2.742 0.003 2.092
C -2.218 -2.052 -2.314
H -1.399 2.126 -2.818
H -1.798 2.508 3.005
C 2.000 -0.251 3.336
C 1.080 0.902 3.632
N -0.417 3.121 4.384
N 0.749 2.881 4.988
C -1.040 -1.083 -2.413
H 0.509 -2.918 -0.331
C -0.837 2.283 3.445
H -0.974 -1.046 -4.569
H 0.696 0.489 -4.005
H 1.419 -1.162 3.197
H -2.241 -2.701 -3.192
H 0.949 0.759 -1.438
N 0.030 -0.295 1.067
H -0.219 1.807 -0.654
C -0.380 1.729 -2.808
H -1.343 -1.603 0.295
H 1.554 -1.523 -0.505
C -0.510 -1.007 -0.074
H 0.293 2.569 -2.981

Frequencies (harmonic, cm-1): 16, 28, 47, 62, 106, 116, 125, 150, 173, 180, 194, 227, 238, 266, 301, 307, 314, 316, 345, 349, 365, 408, 422, 437, 469, 498, 525, 550, 585, 629, 641, 668, 722, 726, 750, 779, 788, 810, 819, 830, 858, 862, 882, 896, 925, 932, 938, 947, 977, 978, 1000, 1007, 1009, 1032, 1043, 1050, 1055, 1076, 1097, 1133, 1153, 1164, 1173, 1178, 1183, 1190, 1210, 1222, 1238, 1251, 1274, 1280, 1291, 1302, 1308, 1316, 1318, 1335, 1341, 1356, 1366, 1371, 1372, 1394, 1398, 1412, 1417, 1432, 1477, 1479, 1482, 1491, 1495, 1498, 1504, 1506, 1516, 1522, 1599, 1604, 1619, 1655, 1722, 3005, 3013, 3026, 3026, 3026, 3041, 3052, 3055, 3065, 3069, 3080, 3087, 3088, 3093, 3099, 3107, 3113, 3165, 3209, 3416, 3496, 3514, 3582
Zero-point energy: 1004 kJ/mol
Entropy at 298.15 K (vibrations below 60 cm^-1 counted as 60): 585.5 J/(mol K)
Rotational constants (GHz): 0.644, 0.166, 0.158

### COC(=O)[C@H]1[C@@H]2[C@@H](Br)[C@H]12, C6H7BrO2

16
C6H7BrO2
H 0.239 1.882 -1.346
H 0.891 -3.841 -0.190
C -1.562 2.265 0.090
C -0.524 1.533 -0.676
H -2.608 1.985 0.063
C -0.543 1.463 0.810
Br -1.372 4.165 0.182
C -0.678 0.209 0.004
H 1.911 -2.741 0.779
O 1.670 -0.254 0.016
C 0.536 -0.657 -0.022
O 0.201 -1.951 -0.094
C 1.318 -2.848 -0.125
H 1.944 -2.638 -0.988
H -1.625 -0.317 -0.033
H 0.202 1.746 1.530

Frequencies (harmonic, cm-1): 44, 78, 131, 157, 196, 221, 275, 313, 341, 443, 627, 691, 757, 804, 868, 879, 901, 969, 1046, 1053, 1085, 1087, 1122, 1138, 1187, 1206, 1220, 1246, 1294, 1342, 1427, 1484, 1497, 1508, 1794, 3069, 3137, 3146, 3152, 3185, 3271, 3281
Zero-point energy: 315 kJ/mol
Entropy at 298.15 K (vibrations below 60 cm^-1 counted as 60): 407.0 J/(mol K)
Rotational constants (GHz): 6.537, 0.370, 0.359

### NC(=O)CSC(=O)C[C@H]1CO1, C6H9NO3S

20
C6H9NO3S
H -2.792 1.684 -1.379
H -0.274 -0.786 -1.288
C 0.030 0.989 0.802
H 0.761 -1.525 1.456
O 1.680 -0.903 -0.362
S -0.527 1.725 -0.707
H 3.325 0.005 0.602
O -3.430 -0.799 -1.614
H 1.674 1.406 2.085
C 2.250 -0.104 0.681
H -1.306 -2.044 -1.888
H 1.891 1.988 0.423
N -1.190 -1.101 -1.564
C -2.177 1.018 -0.779
C 1.512 1.168 1.034
H -2.577 0.993 0.233
C 1.726 -1.434 0.977
C -2.314 -0.385 -1.363
O -0.682 0.356 1.544
H 2.420 -2.252 1.107

Frequencies (harmonic, cm-1): 26, 69, 74, 95, 115, 178, 232, 256, 306, 373, 418, 433, 438, 471, 526, 565, 608, 682, 758, 782, 790, 864, 875, 893, 924, 959, 1070, 1086, 1102, 1121, 1173, 1180, 1213, 1232, 1268, 1300, 1345, 1387, 1423, 1439, 1479, 1532, 1636, 1744, 1760, 3059, 3086, 3115, 3127, 3147, 3151, 3230, 3556, 3706
Zero-point energy: 403 kJ/mol
Entropy at 298.15 K (vibrations below 60 cm^-1 counted as 60): 447.5 J/(mol K)
Rotational constants (GHz): 1.592, 0.687, 0.576

### OCCc1ccon1, C5H7NO2

15
C5H7NO2
H 2.214 -0.325 -1.515
C 0.483 0.536 -2.532
C 1.196 0.018 -1.508
H -2.123 -0.353 0.727
C 0.280 0.040 -0.416
O -1.853 -0.714 1.577
H 0.708 0.738 -3.563
H 0.644 -1.498 0.990
C -0.650 -0.065 1.925
N -0.876 0.531 -0.786
H -0.784 1.020 1.950
H 1.422 0.033 1.364
H -0.403 -0.396 2.932
C 0.499 -0.416 0.991
O -0.757 0.851 -2.134

Frequencies (harmonic, cm-1): 46, 150, 201, 277, 332, 496, 525, 605, 643, 682, 785, 876, 888, 910, 936, 960, 1024, 1071, 1078, 1108, 1157, 1217, 1242, 1282, 1371, 1406, 1441, 1456, 1482, 1496, 1513, 1612, 3028, 3044, 3089, 3107, 3271, 3292, 3786
Zero-point energy: 316 kJ/mol
Entropy at 298.15 K (vibrations below 60 cm^-1 counted as 60): 351.6 J/(mol K)
Rotational constants (GHz): 5.155, 1.411, 1.164